# Acidities of CC(C)N1CCC(O)C1 (calculated, isolated molecules, 298.15 K, ±0.5 kcal/mol)

ion formed          atom  deprotonation enthalpy (kcal/mol)
CC(C)N1CCC([O-])C1  O     373.8